House of single atoms of S and Zn, Zn8S8, calculated:

Start (Å):
Zn (-4.44, 0.05, -0.06); S (-2.34, -0.04, -0.08); S (-0.29, -0.01, -0.05); Zn (1.90, 0.05, -0.09); S (3.93, -0.08, -0.01); S (4.44, 1.52, -0.03); Zn (4.38, 3.61, -0.00); Zn (4.52, 5.69, -0.08); S (3.16, 7.16, -0.04); S (1.71, 8.68, 0.02); Zn (0.23, 10.08, 0.02); Zn (-1.25, 9.08, 0.02); Zn (-2.85, 7.48, 0.01); S (-4.25, 6.18, -0.01); Zn (-4.38, 4.08, -0.02); S (-4.36, 2.11, -0.05)

Relaxed: Zn8S8
Energy released: 400 kcal/mol, ±2%

* * *

Ladder of single atoms of Cl and Na, Na8Cl8:

Start (Å):
Na 0.01 2.34 -0.06
Cl -0.06 4.81 -0.01
Na 0.03 7.27 -0.00
Cl 0.02 9.62 0.03
Na -0.05 12.22 -0.12
Cl -0.05 14.42 0.06
Na 5.15 -0.00 -0.10
Cl 5.08 2.37 0.08
Na 5.04 4.87 -0.05
Cl 5.12 7.27 -0.06
Na 5.10 9.72 -0.02
Cl 5.10 12.13 -0.05
Na 5.11 14.60 -0.05
Cl 2.60 2.73 0.07
Na 2.64 7.74 -0.01
Cl 2.57 12.45 0.04

Relaxed: Na8Cl8
Energy released: 237 kcal/mol, ±2%

* * *

Spring of single atoms of C, H, N and O, C5H8N6O5:

Start (Å):
O 1.64 0.03 0.09
H 0.43 1.44 0.43
H -0.61 1.49 0.72
N -1.36 0.85 0.94
O -1.60 -0.24 1.03
O -1.33 -1.11 1.28
N -0.30 -1.55 1.66
H 0.58 -1.43 1.83
C 1.43 -0.64 2.01
O 1.74 0.10 2.27
C 1.22 1.20 2.35
C 0.19 1.68 2.57
N -0.73 1.49 2.83
H -1.45 0.61 3.05
H -1.61 -0.47 3.23
N -0.86 -1.22 3.54
O -0.04 -1.63 3.71
H 1.06 -1.33 3.96
C 1.59 -0.54 4.22
N 1.58 0.53 4.47
C 0.99 1.30 4.64
N -0.08 1.66 4.83
H -1.14 1.17 5.06
H -1.66 0.25 5.35

Relaxed: C3H3NO2, H2N2O2, C2N2, HNO and H2
Energy released: 79.1 eV, ±2%

Relaxed positions (Å):
O (0.61, 0.11, 0.72); H (0.19, -0.78, 0.55); H (-1.54, 1.93, 1.18); N (-2.28, 1.66, 0.50); O (-2.19, 0.47, 0.26); O (-0.43, -2.30, 0.96); N (0.12, -2.56, 2.04); H (2.14, -1.04, 1.48); C (1.71, -0.05, 1.36); O (2.33, 0.90, 1.88); C (1.85, 2.28, 1.66); C (0.78, 2.58, 2.33); N (-0.31, 3.00, 2.78); H (-0.21, 3.49, 3.67); H (-1.57, -3.49, 2.61); N (-0.62, -3.22, 2.86); O (-0.14, -3.56, 4.08); H (0.05, -2.71, 4.52); C (0.48, -0.72, 4.90); N (0.75, 0.40, 5.14); C (0.99, 1.65, 5.46); N (1.20, 2.74, 5.77); H (-2.26, 1.30, 4.99); H (-1.97, 1.54, 4.36)

* * *

Star of single atoms of C, C21:

Start (Å):
C 0.02 5.83 0.10
C -0.39 4.28 0.00
C -1.10 2.65 -0.06
C -1.53 0.96 -0.04
C -2.07 -0.52 -0.09
C -2.71 -2.17 0.03
C -3.10 -3.84 -0.07
C -1.48 -3.24 -0.06
C -0.14 -2.41 0.00
C 1.16 -1.30 0.02
C 2.46 -0.31 -0.06
C 3.87 0.62 -0.00
C 5.19 1.56 0.04
C 2.51 1.89 0.06
C 0.87 1.74 0.07
C -2.49 1.89 -0.06
C -4.10 1.73 0.03
C -3.90 0.70 0.04
C 1.51 -3.39 -0.04
C 2.74 -4.23 0.04
C 2.62 -2.23 0.02

Relaxed: C21
Energy released: 1016 kcal/mol, ±2%

* * *

Stick-man of single atoms of F and Li, Li9F9:

Start (Å):
Li 0.90 1.38 -0.01
F -0.92 1.52 -0.07
Li -1.66 -0.06 -0.03
Li -0.86 -1.43 0.01
F 0.90 -1.39 -0.10
Li -0.05 -3.34 -0.03
F 0.07 -5.16 -0.03
F 0.02 -6.91 -0.01
Li -4.02 -2.54 -0.10
Li -2.34 -2.85 0.17
Li 2.46 -2.19 -0.03
F 3.96 -1.46 0.11
Li -2.76 -11.41 -0.07
F -1.95 -10.15 -0.01
F -1.23 -8.79 0.02
F 1.19 -9.00 -0.06
F 2.03 -10.06 -0.07
Li 2.81 -11.38 0.03

Relaxed: Li9F9
Energy released: 40.7 eV, ±2%

Relaxed positions (Å):
Li -0.00 -2.81 -1.47
F -1.41 -2.16 -0.66
Li -0.25 -1.96 0.69
Li -1.66 -3.82 0.09
F -0.26 -4.56 -1.22
Li 0.43 -5.05 1.21
F -0.45 -6.50 0.71
F 2.23 -4.89 0.96
Li -3.06 -5.58 -1.60
Li -2.19 -6.58 0.40
Li 2.29 -3.33 0.21
F 1.27 -2.09 -0.34
Li -0.38 -6.34 -1.10
F -2.04 -6.95 -1.48
F -3.01 -5.04 0.06
F -0.48 -3.52 1.48
F 4.26 -7.61 0.73
Li 3.26 -6.40 1.06

* * *

Tree of single atoms of Si, Si12:

Start (Å):
Si (0.03, -0.04, -0.01); Si (0.11, 2.42, -0.06); Si (-0.02, 4.62, -0.05); Si (0.01, 6.95, -0.05); Si (0.02, 9.22, -0.08); Si (0.02, 11.47, -0.03); Si (-4.90, 4.98, 0.00); Si (-2.41, 4.21, 0.09); Si (2.47, 4.17, -0.05); Si (4.89, 4.88, -0.03); Si (-3.29, 9.03, -0.02); Si (3.29, 8.98, 0.08)

Relaxed: Si12
Energy released: 422 kcal/mol, ±2%